Computed effects of one substituent (gas phase, 298.15 K, machine-learned potential, ±2 kJ/mol)

**Bond dissociation enthalpy**

| substituent | molecule | product | bond dissociation enthalpy (kJ/mol) |
| --- | --- | --- | --- |
| dimethylphosphino | CP(C)CC(N)(O)[N+](=O)[O-] | CP(C)C[C](O)[N+](=O)[O-] + [NH2] | 323.1 |
| H | CC(N)(O)[N+](=O)[O-] | C[C](O)[N+](=O)[O-] + [NH2] | 333.8 |
| cyanomethyl | N#CCCC(N)(O)[N+](=O)[O-] | N#CCC[C](O)[N+](=O)[O-] + [NH2] | 341.0 |
| 2-oxopropyl | CC(=O)CCC(N)(O)[N+](=O)[O-] | CC(=O)CC[C](O)[N+](=O)[O-] + [NH2] | 341.8 |
| carboxy | NC(O)(CC(=O)O)[N+](=O)[O-] | [NH2] + O=C(O)C[C](O)[N+](=O)[O-] | 342.5 |

**Hydrolysis of the C(=O)-N bond with O**

| substituent | molecule | product | reaction enthalpy (kJ/mol) |
| --- | --- | --- | --- |
| fluoro | O=C(NCC1CC1)OCF | NCC1CC1 + O=C(O)OCF | 35.7 |
| H | COC(=O)NCC1CC1 | COC(=O)O + NCC1CC1 | 37.0 |
| benzyl | O=C(NCC1CC1)OCCc1ccccc1 | NCC1CC1 + O=C(O)OCCc1ccccc1 | 39.9 |
| mercapto | O=C(NCC1CC1)OCS | NCC1CC1 + O=C(O)OCS | 40.7 |
| trifluoromethyl | O=C(NCC1CC1)OCC(F)(F)F | NCC1CC1 + O=C(O)OCC(F)(F)F | 44.5 |